**Computed enthalpies of homolysis (isolated molecules, 298.15 K, some bonds left out, from a machine-learned potential, ±2 kJ/mol)**

C=CCOC(=O)C(N)SC

bond: radicals formed; enthalpy of homolysis (kJ/mol)
C-S: C=CCOC(=O)[CH]N + C[S]; 229.1
C-N: C=CCOC(=O)[CH]SC + [NH2]; 309.7
C-S: C=CCOC(=O)C(N)[S] + [CH3]; 315.6
C-H: C=CCOC(=O)[C](N)SC + [H]; 333.4
C-C: C=CCO[C]=O + CS[CH]N; 348.6
C-H: C=C[CH]OC(=O)C(N)SC + [H]; 355.6
C-H: [CH2]SC(N)C(=O)OCC=C + [H]; 395.1
C-C: [CH]=C + [CH2]OC(=O)C(N)SC; 417.2
C-O: C=CC[O] + CSC(N)[C]=O; 421.6
N-H: C=CCOC(=O)C([NH])SC + [H]; 424.9
C-H: C=[C]COC(=O)C(N)SC + [H]; 460.3
C-H: [CH]=CCOC(=O)C(N)SC + [H]; 465.9

CSc1cccc(N)n1

C-S: [CH3] + Nc1cccc([S])n1; 302.4
C-S: C[S] + Nc1ccc[c]n1; 353.1
N-H: CSc1cccc([NH])n1 + [H]; 391.3
C-H: [CH2]Sc1cccc(N)n1 + [H]; 394.7
C-N: CSc1ccc[c]n1 + [NH2]; 440.0
C-H: CSc1c[c]cc(N)n1 + [H]; 469.0
C-H: CSc1cc[c]c(N)n1 + [H]; 476.9
C-H: CSc1[c]ccc(N)n1 + [H]; 481.1

O=C(Cc1ccncc1)Cc1ccco1

C-C: O=[C]Cc1ccncc1 + [CH2]c1ccco1; 290.7
C-C: O=[C]Cc1ccco1 + [CH2]c1ccncc1; 310.0
C-H: O=C([CH]c1ccco1)Cc1ccncc1 + [H]; 331.8
C-H: O=C([CH]c1ccncc1)Cc1ccco1 + [H]; 359.8
C-C: [CH2]C(=O)Cc1ccco1 + [c]1ccncc1; 405.8
C-C: [CH2]C(=O)Cc1ccncc1 + [c]1ccco1; 446.5
C-H: O=C(Cc1c[c]ncc1)Cc1ccco1 + [H]; 448.3
C-H: O=C(Cc1[c]cncc1)Cc1ccco1 + [H]; 475.2
C-H: O=C(Cc1ccncc1)Cc1[c]cco1 + [H]; 500.2
C-H: O=C(Cc1ccncc1)Cc1cc[c]o1 + [H]; 501.9
C-H: O=C(Cc1ccncc1)Cc1c[c]co1 + [H]; 502.0

C#CC(O)C(=O)OCC(C)=O

C-H: C#C[C](O)C(=O)OCC(C)=O + [H]; 316.3
C-C: C#C[CH]O + CC(=O)CO[C]=O; 321.8
C-O: C#C[CH]C(=O)OCC(C)=O + [OH]; 328.2
C-C: C#CC(O)C(=O)O[CH2] + C[C]=O; 343.5
C-C: C#CC(O)C(=O)OC[C]=O + [CH3]; 360.0
C-H: C#CC(O)C(=O)O[CH]C(C)=O + [H]; 386.3
C-H: C#CC(O)C(=O)OCC([CH2])=O + [H]; 401.7
C-O: C#CC(O)[C]=O + CC(=O)C[O]; 419.4
C-C: [C]#C + CC(=O)COC(=O)[CH]O; 440.4
O-H: C#CC([O])C(=O)OCC(C)=O + [H]; 466.6
C-H: [C]#CC(O)C(=O)OCC(C)=O + [H]; 558.0

O=C(CF)N=Cc1ccc(C(F)(F)F)cc1

C-C: O=[C]N=Cc1ccc(C(F)(F)F)cc1 + [CH2]F; 264.0
C-N: O=[C]CF + [N]=Cc1ccc(C(F)(F)F)cc1; 327.5
C-H: O=C([CH]F)N=Cc1ccc(C(F)(F)F)cc1 + [H]; 381.4
C-H: O=C(CF)N=[C]c1ccc(C(F)(F)F)cc1 + [H]; 417.4
C-F: [CH2]C(=O)N=Cc1ccc(C(F)(F)F)cc1 + [F]; 429.9
C-C: [CH]=NC(=O)CF + FC(F)(F)c1cc[c]cc1; 451.2
C-C: O=C(CF)N=Cc1cc[c]cc1 + F[C](F)F; 457.8
C-H: O=C(CF)N=Cc1[c]cc(C(F)(F)F)cc1 + [H]; 477.5
C-H: O=C(CF)N=Cc1c[c]c(C(F)(F)F)cc1 + [H]; 478.4
C-F: O=C(CF)N=Cc1ccc([C](F)F)cc1 + [F]; 483.6

CC(=O)NC1CCCCC1Cl

C-Cl: CC(=O)NC1[CH]CCCC1 + [Cl]; 364.0
C-C: [CH3] + O=[C]NC1CCCCC1Cl; 371.2
C-H: CC(=O)N[C]1CCCCC1Cl + [H]; 392.7
C-N: CC([NH])=O + ClC1[CH]CCCC1; 402.3
C-N: C[C]=O + [NH]C1CCCCC1Cl; 407.5
C-H: CC(=O)NC1CCC[CH]C1Cl + [H]; 410.1
C-H: CC(=O)NC1CCCC[C]1Cl + [H]; 411.3
C-H: [CH2]C(=O)NC1CCCCC1Cl + [H]; 412.0
C-H: CC(=O)NC1C[CH]CCC1Cl + [H]; 414.1
C-H: CC(=O)NC1CC[CH]CC1Cl + [H]; 417.1
C-H: CC(=O)NC1[CH]CCCC1Cl + [H]; 418.4
N-H: CC(=O)[N]C1CCCCC1Cl + [H]; 451.3